**Computed length of the O-Si bond by substituent (isolated molecules)**

| substituent | molecule | length of the O-Si bond (Å) |
| --- | --- | --- |
| acetamido | CC(=O)N[SiH2]OCC=O | 1.630 |
| phenoxy | O=CCO[SiH2]Oc1ccccc1 | 1.647 |
| H | O=CCO[SiH3] | 1.651 |
| 2-hydroxyethyl | O=CCO[SiH2]CCO | 1.652 |
| ethyl | CC[SiH2]OCC=O | 1.653 |
| 4-methylphenyl | Cc1ccc([SiH2]OCC=O)cc1 | 1.653 |
| isopropyl | CC(C)[SiH2]OCC=O | 1.653 |
| dihydroxyboryl | O=CCO[SiH2]B(O)O | 1.663 |